Computed reaction energies (isolated molecules, 298.15 K, machine-learned potential, ±0.6 kcal/mol)

reaction,type,heat of reaction (kcal/mol)
N#CCC1CC1C(F)F + C -> CC1CC1CC#N + FCF,exchange of groups with methane,8.6
N#CCC1CC1C(F)F + C -> C#N + CCC1CC1C(F)F,exchange of groups with methane,9.0
N#CCC1CC1C(F)F + ClCl -> N#CCC1C(Cl)C1C(F)F + Cl,chlorination of a saturated carbon,-25.6
N#CCC1CC1C(F)F + [H][H] -> CC(CC#N)CC(F)F,opening of the three-membered ring with hydrogen,-36.4
OC1CCCCNC1 + ClCl -> OC1(Cl)CCCCNC1 + Cl,chlorination of a saturated carbon,-33.5
OC1CCCCNC1 -> C1=CCNCCC1 + O,loss of water,12.7
OC1CCCCNC1 -> C1=CNCCCC1 + O,loss of water,6.6
OC1CCCCNC1 + ClCl -> OC1CCCCNC1Cl + Cl,chlorination of a saturated carbon,-34.2
CC(=O)NCCCCO -> CC(=O)NCCCC=O + [H][H],loss of hydrogen from the alcohol,18.1
CC(=O)NCCCCO + ClCl -> CC(=O)NC(Cl)CCCO + Cl,chlorination of a saturated carbon,-28.6
CC(=O)NCCCCO + ClCl -> CC(=O)NCC(Cl)CCO + Cl,chlorination of a saturated carbon,-30.2
CC(=O)NCCCCO -> C=CCCNC(C)=O + O,loss of water,11.1
CC(=O)OCCC(C)O + O -> CC(=O)O + CC(O)CCO,hydrolysis of the C(=O)-O bond,5.7
CC(=O)OCCC(C)O -> CC=CCOC(C)=O + O,loss of water,14.0
CC(=O)OCCC(C)O + ClCl -> CC(=O)OCC(Cl)C(C)O + Cl,chlorination of a saturated carbon,-27.5
CC(=O)OCCC(C)O + C -> CCC(C)O + COC(C)=O,exchange of groups with methane,8.3
OCC(Cl)Br + ClCl -> OCC(Cl)(Cl)Br + Cl,chlorination of a saturated carbon,-23.1
OCC(Cl)Br -> O=CC(Cl)Br + [H][H],loss of hydrogen from the alcohol,22.4
OCC(Cl)Br + O -> OCC(O)Br + Cl,exchange of chlorine for hydroxyl,-2.3
OCC(Cl)Br + C -> CCO + ClCBr,exchange of groups with methane,7.3
O=Cc1cnncn1 + ClCl -> O=Cc1cnnc(Cl)n1 + Cl,chlorination of the aromatic ring,-27.8
O=Cc1cnncn1 + [H][H] -> OCc1cnncn1,hydrogenation of the C=O bond,-20.3
O=Cc1cnncn1 + C -> C=O + Cc1cnncn1,exchange of groups with methane,6.2
O=Cc1cnncn1 + CO -> COC(O)c1cnncn1,addition of methanol to the carbonyl group,-13.2
Cc1nnc(C(C)C)o1 + C -> CC + CCc1nnc(C)o1,exchange of groups with methane,4.2
Cc1nnc(C(C)C)o1 + ClCl -> Cc1nnc(C(C)(C)Cl)o1 + Cl,chlorination of a saturated carbon,-29.4
Cc1nnc(C(C)C)o1 + ClCl -> Cc1nnc(C(C)CCl)o1 + Cl,chlorination of a saturated carbon,-27.7
C=CCCC(=O)OC=C + Cl -> C=COC(=O)CCC(C)Cl,addition of hydrogen chloride to the C=C bond,-18.1
C=CCCC(=O)OC=C + Cl -> C=CCCC(=O)OC(C)Cl,addition of hydrogen chloride to the C=C bond,-17.3
C=CCCC(=O)OC=C + O -> C=COC(=O)CCCCO,addition of water to the C=C bond,-8.4
C=CCCC(=O)OC=C + [H][H] -> C=COC(=O)CCCC,hydrogenation of the C=C bond,-30.4
N#CCC=CCCN + Br -> N#CCCC(Br)CCN,addition of hydrogen bromide to the C=C bond,-18.3
N#CCC=CCCN + ClCl -> N#CCC=CCC(N)Cl + Cl,chlorination of a saturated carbon,-35.6
N#CCC=CCCN + Br -> N#CCC(Br)CCCN,addition of hydrogen bromide to the C=C bond,-16.3
N#CCC=CCCN + Cl -> N#CCC(Cl)CCCN,addition of hydrogen chloride to the C=C bond,-14.5
CC(N=O)c1ccco1 + ClCl -> O=NC(CCl)c1ccco1 + Cl,chlorination of a saturated carbon,-26.2
CC(N=O)c1ccco1 + ClCl -> CC(N=O)c1ccc(Cl)o1 + Cl,chlorination of the aromatic ring,-26.3
CC(N=O)c1ccco1 + O[N+](=O)[O-] -> CC(N=O)c1cc([N+](=O)[O-])co1 + O,nitration of the aromatic ring with nitric acid,-26.5
CC(N=O)c1ccco1 + O[N+](=O)[O-] -> CC(N=O)c1occc1[N+](=O)[O-] + O,nitration of the aromatic ring with nitric acid,-26.9
CC(=C=O)CN + C -> CC(C)=C=O + CN,exchange of groups with methane,5.0
CC(=C=O)CN + ClCl -> NCC(=C=O)CCl + Cl,chlorination of a saturated carbon,-28.8
CC(=C=O)CN + ClCl -> CC(=C=O)C(N)Cl + Cl,chlorination of a saturated carbon,-33.8
CC(=C=O)CN + C -> CC + NCC=C=O,exchange of groups with methane,3.2
FC(F)c1ncccn1 + C -> Cc1ncccn1 + FCF,exchange of groups with methane,1.4
FC(F)c1ncccn1 + ClCl -> FC(F)(Cl)c1ncccn1 + Cl,chlorination of a saturated carbon,-28.0
FC(F)c1ncccn1 + ClCl -> FC(F)c1nccc(Cl)n1 + Cl,chlorination of the aromatic ring,-30.0
FC(F)c1ncccn1 + O[N+](=O)[O-] -> O=[N+]([O-])c1ccnc(C(F)F)n1 + O,nitration of the aromatic ring with nitric acid,-25.2